**Heats of reaction, computed (isolated molecules, 298.15 K, ±0.4 to 0.9 kcal/mol)**

reaction	type	heat of reaction (kcal/mol)
C=CCC=CCN(C)C + BrBr ⇌ C=CCC(Br)C(Br)CN(C)C	addition of bromine to the C=C bond	-29.4
C=CCC=CCN(C)C + O ⇌ C=CCC(O)CCN(C)C	addition of water to the C=C bond	-13.7
C=CCC=CCN(C)C + [H][H] ⇌ CCCC=CCN(C)C	hydrogenation of the C=C bond	-30.4
C=CCC=CCN(C)C + [H][H] ⇌ C=CCCCCN(C)C	hydrogenation of the C=C bond	-27.9
CC(C)c1nc(S(C)(=O)=O)c[nH]1 + ClCl ⇌ CC(C)(Cl)c1nc(S(C)(=O)=O)c[nH]1 + Cl	chlorination of a saturated carbon	-32.3
CC(C)c1nc(S(C)(=O)=O)c[nH]1 + ClCl ⇌ CC(C)c1nc(S(C)(=O)=O)c(Cl)[nH]1 + Cl	chlorination of the aromatic ring	-23.4
CC(C)c1nc(S(C)(=O)=O)c[nH]1 + C ⇌ CC + CCc1nc(S(C)(=O)=O)c[nH]1	exchange of groups with methane	4.2
CC(C)c1nc(S(C)(=O)=O)c[nH]1 + ClCl ⇌ CC(CCl)c1nc(S(C)(=O)=O)c[nH]1 + Cl	chlorination of a saturated carbon	-29.3
OB(O)c1sccc1F + ClCl ⇌ OB(O)c1sc(Cl)cc1F + Cl	chlorination of the aromatic ring	-25.4
OB(O)c1sccc1F + O[N+](=O)[O-] ⇌ O=[N+]([O-])c1cc(F)c(B(O)O)s1 + O	nitration of the aromatic ring with nitric acid	-29.9
OB(O)c1sccc1F + ClCl ⇌ OB(O)c1scc(Cl)c1F + Cl	chlorination of the aromatic ring	-26.1
OB(O)c1sccc1F + O[N+](=O)[O-] ⇌ O=[N+]([O-])c1csc(B(O)O)c1F + O	nitration of the aromatic ring with nitric acid	-28.7
C=C(C)CN=C(CCCl)OC + O ⇌ C=C(C)CN=C(CCO)OC + Cl	exchange of chlorine for hydroxyl	5.3
C=C(C)CN=C(CCCl)OC + ClCl ⇌ C=C(CCl)CN=C(CCCl)OC + Cl	chlorination of a saturated carbon	-27.4
C=C(C)CN=C(CCCl)OC + BrBr ⇌ COC(CCCl)=NCC(C)(Br)CBr	addition of bromine to the C=C bond	-31.0
C=C(C)CN=C(CCCl)OC + Cl ⇌ COC(CCCl)=NCC(C)(C)Cl	addition of hydrogen chloride to the C=C bond	-18.8
C1CC2CC2C1 + [H][H] ⇌ C1CCCCC1	opening of the three-membered ring with hydrogen	-38.1
C1CC2CC2C1 + ClCl ⇌ ClC1C2CCCC12 + Cl	chlorination of a saturated carbon	-28.4
C1CC2CC2C1 + ClCl ⇌ ClC1CCC2CC12 + Cl	chlorination of a saturated carbon	-32.1
C1CC2CC2C1 + [H][H] ⇌ CC1CCCC1	opening of the three-membered ring with hydrogen	-34.1
N#CC1CCC(C2CC2)CC1 + ClCl ⇌ N#CC1CCC(C2CC2Cl)CC1 + Cl	chlorination of a saturated carbon	-28.2
N#CC1CCC(C2CC2)CC1 + O ⇌ NC(=O)C1CCC(C2CC2)CC1	addition of water to the C≡N bond	-16.4
N#CC1CCC(C2CC2)CC1 + ClCl ⇌ N#CC1(Cl)CCC(C2CC2)CC1 + Cl	chlorination of a saturated carbon	-27.7
N#CC1CCC(C2CC2)CC1 + [H][H] ⇌ CCCC1CCC(C#N)CC1	opening of the three-membered ring with hydrogen	-35.3
CC(=O)c1cc(S)cc(-c2ccccc2)n1 + C ⇌ CC + O=Cc1cc(S)cc(-c2ccccc2)n1	exchange of groups with methane	10.1
CC(=O)c1cc(S)cc(-c2ccccc2)n1 + CO ⇌ COC(C)(O)c1cc(S)cc(-c2ccccc2)n1	addition of methanol to the carbonyl group	-9.4
CC(=O)c1cc(S)cc(-c2ccccc2)n1 + ClCl ⇌ CC(=O)c1cc(S)cc(-c2ccc(Cl)cc2)n1 + Cl	chlorination of the aromatic ring	-29.3
CC(=O)c1cc(S)cc(-c2ccccc2)n1 + C#N ⇌ CC(O)(C#N)c1cc(S)cc(-c2ccccc2)n1	addition of hydrogen cyanide to the carbonyl group	-10.0